Calculated forces (±0.009 eV/Å), one bond to hydrogen stretched or pressed. Atoms in the order of the SMILES, hydrogens last

molecule	bond	relaxed length (Å)	length (Å)	force on H, away from its neighbour (eV/Å)	energy above the relaxed shape (eV)
CC(C)CC(=N)OCC(N)=O	C4–H19	1.092	1.309	-3.871	0.518
C=CCNC(=O)[C@H](N)[C@H]1CO1	C3–H16	1.091	0.959	6.315	0.364
C=C/C=C(/C(=O)C=C)[C@H]1CO1	C8–H18	1.080	0.993	3.940	0.157
O=C(O)[C@H]1N[C@@H]1S	O3–H8	0.964	0.887	5.148	0.184
CN(C)[C@H]1C(=O)N[C@@H]1c1ccco1	C3–H19	1.100	1.431	-4.006	0.909
CC(C)(C)CN(C=O)CCC(=O)O	C1–H14	1.091	1.003	3.687	0.147